## Bonds broken and formed (computed, gas phase, 298.15 K, bond dissociation enthalpies in kcal/mol, ±0.5 kcal/mol)

CNC(=O)C(N)Cc1ccccc1 + C → CC + NC(=O)C(N)Cc1ccccc1
Broken: C-N in CNC(=O)C(N)Cc1ccccc1 98.1, C-H in C 104.7
Formed: C-C in CC 90.0, N-H in NC(=O)C(N)Cc1ccccc1 115.0
ΔH = 202.8 - 205.0 = -2.2 kcal/mol

CNC(=O)C(N)NC(C)=O + O → CC(=O)O + CNC(=O)C(N)N
Broken: C-N in CNC(=O)C(N)NC(C)=O 98.5, O-H in O 118.6
Formed: C-O in CC(=O)O 109.3, N-H in CNC(=O)C(N)N 100.5
ΔH = 217.1 - 209.8 = 7.3 kcal/mol

CNC(=O)C(N)S(C)(=O)=O + F → CS(=O)(=O)C(N)F + CNC=O
Broken: C-C in CNC(=O)C(N)S(C)(=O)=O 79.6, F-H in F 136.3
Formed: C-F in CS(=O)(=O)C(N)F 105.1, C-H in CNC=O 94.2
ΔH = 215.9 - 199.3 = 16.6 kcal/mol

CNC(=O)C(N)SC + OO → CSC(N)O + CNC(=O)O
Broken: C-C in CNC(=O)C(N)SC 79.7, O-O in OO 50.1
Formed: C-O in CSC(N)O 90.4, C-O in CNC(=O)O 109.2
ΔH = 129.8 - 199.6 = -69.8 kcal/mol